# Computed isomers (isolated molecules, 298.15 K, ±0.02 eV)

## C12H20OS

isomer: relative enthalpy (eV)
- C1CC[C@]23CCCO[C@@H]2CCS[C@@H]3C1: 0.000
- C1CS[C@]23CCC[C@H]2COCC[C@@H]3C1: 0.467
- C1CC[C@H]2CS[C@@H]3CCCC[C@]23OC1: 0.123
- C1CCC[C@H]2[C@H](CC1)C[C@@H]1SCO[C@H]21: 0.574
- C1CCC[C@]23SC[C@H]2OCC[C@H]3CC1: 1.122

## C5H7FO2

- CC(=O)C(=O)CCF: 0.239
- O=C(O)C/C=C/CF: 0.000